Enthalpies of homolysis (computed, isolated molecules, 298.15 K, some bonds left out, machine-learned potential, ±0.5 kcal/mol):

CC(C)C1CCC(=O)N1

bond	radicals formed	enthalpy of homolysis (kcal/mol)
N-H	CC(C)C1CCC(=O)[N]1 + hydrogen atom, [H]	108.1
C-H	[CH2]C(C)C1CCC(=O)N1 + hydrogen atom, [H]	101.8
C-H	CC(C)C1[CH]CC(=O)N1 + hydrogen atom, [H]	98.3
C-H	C[C](C)C1CCC(=O)N1 + hydrogen atom, [H]	97.1
C-H	CC(C)C1C[CH]C(=O)N1 + hydrogen atom, [H]	95.3
C-H	CC(C)[C]1CCC(=O)N1 + hydrogen atom, [H]	92.5
C-C	methyl radical, [CH3] + C[CH]C1CCC(=O)N1	88.8
C-C	isopropyl radical, C[CH]C + O=C1CC[CH]N1	82.8

COC(=O)C1CCC(=O)N1

bond	radicals formed	enthalpy of homolysis (kcal/mol)
N-H	COC(=O)C1CCC(=O)[N]1 + hydrogen atom, [H]	109.8
C-O	methoxy radical, C[O] + O=[C]C1CCC(=O)N1	100.4
C-H	[CH2]OC(=O)C1CCC(=O)N1 + hydrogen atom, [H]	99.7
C-H	COC(=O)C1[CH]CC(=O)N1 + hydrogen atom, [H]	98.3
C-H	COC(=O)C1C[CH]C(=O)N1 + hydrogen atom, [H]	95.7
C-O	methyl radical, [CH3] + [O]C(=O)C1CCC(=O)N1	88.5
C-C	CO[C]=O + O=C1CC[CH]N1	85.8
C-H	COC(=O)[C]1CCC(=O)N1 + hydrogen atom, [H]	81.2

COCC1CCC(=O)N1

bond	radicals formed	enthalpy of homolysis (kcal/mol)
N-H	COCC1CCC(=O)[N]1 + hydrogen atom, [H]	109.6
C-H	COCC1[CH]CC(=O)N1 + hydrogen atom, [H]	98.4
C-H	[CH2]OCC1CCC(=O)N1 + hydrogen atom, [H]	96.9
C-H	CO[CH]C1CCC(=O)N1 + hydrogen atom, [H]	96.0
C-H	COCC1C[CH]C(=O)N1 + hydrogen atom, [H]	95.5
C-H	COC[C]1CCC(=O)N1 + hydrogen atom, [H]	93.2
C-O	methoxy radical, C[O] + [CH2]C1CCC(=O)N1	87.0
C-O	methyl radical, [CH3] + [O]CC1CCC(=O)N1	85.0
C-C	[CH2]OC + O=C1CC[CH]N1	82.1

CP(C)C1CCC(=O)N1

bond	radicals formed	enthalpy of homolysis (kcal/mol)
N-H	CP(C)C1CCC(=O)[N]1 + hydrogen atom, [H]	102.9
C-H	[CH2]P(C)C1CCC(=O)N1 + hydrogen atom, [H]	97.9
C-H	CP(C)C1[CH]CC(=O)N1 + hydrogen atom, [H]	96.3
C-H	CP(C)C1C[CH]C(=O)N1 + hydrogen atom, [H]	94.5
C-H	CP(C)[C]1CCC(=O)N1 + hydrogen atom, [H]	88.4
C-P	methyl radical, [CH3] + C[P]C1CCC(=O)N1	75.4
C-P	C[P]C + O=C1CC[CH]N1	65.2

CS(=O)(=O)C1CCC(=O)N1

bond	radicals formed	enthalpy of homolysis (kcal/mol)
N-H	CS(=O)(=O)C1CCC(=O)[N]1 + hydrogen atom, [H]	107.8
C-H	[CH2]S(=O)(=O)C1CCC(=O)N1 + hydrogen atom, [H]	104.5
C-H	CS(=O)(=O)C1[CH]CC(=O)N1 + hydrogen atom, [H]	97.0
C-H	CS(=O)(=O)C1C[CH]C(=O)N1 + hydrogen atom, [H]	95.0
C-H	CS(=O)(=O)[C]1CCC(=O)N1 + hydrogen atom, [H]	91.6
C-S	methyl radical, [CH3] + O=C1CCC([S](=O)=O)N1	70.2
C-S	C[S](=O)=O + O=C1CC[CH]N1	65.2

CS(=O)C1CCC(=O)N1

bond	radicals formed	enthalpy of homolysis (kcal/mol)
C-H	[CH2]S(=O)C1CCC(=O)N1 + hydrogen atom, [H]	100.6
C-H	CS(=O)C1[CH]CC(=O)N1 + hydrogen atom, [H]	96.0
C-H	CS(=O)C1C[CH]C(=O)N1 + hydrogen atom, [H]	94.9
C-H	CS(=O)[C]1CCC(=O)N1 + hydrogen atom, [H]	92.0
C-S	methyl radical, [CH3] + O=[S]C1CCC(=O)N1	55.3
C-S	C[S]=O + O=C1CC[CH]N1	48.0

Cc1ccc(C2CCC(=O)N2)cc1

bond	radicals formed	enthalpy of homolysis (kcal/mol)
C-H	Cc1c[c]c(C2CCC(=O)N2)cc1 + hydrogen atom, [H]	112.7
C-H	Cc1[c]cc(C2CCC(=O)N2)cc1 + hydrogen atom, [H]	112.5
N-H	Cc1ccc(C2CCC(=O)[N]2)cc1 + hydrogen atom, [H]	109.2
C-C	methyl radical, [CH3] + O=C1CCC(c2cc[c]cc2)N1	103.6
C-H	Cc1ccc(C2[CH]CC(=O)N2)cc1 + hydrogen atom, [H]	98.6
C-C	Cc1cc[c]cc1 + O=C1CC[CH]N1	97.7
C-H	Cc1ccc(C2C[CH]C(=O)N2)cc1 + hydrogen atom, [H]	95.6
C-H	[CH2]c1ccc(C2CCC(=O)N2)cc1 + hydrogen atom, [H]	89.8
C-H	Cc1ccc([C]2CCC(=O)N2)cc1 + hydrogen atom, [H]	81.3

N#CCC1CCC(=O)N1

bond	radicals formed	enthalpy of homolysis (kcal/mol)
C-C	[C]#N + [CH2]C1CCC(=O)N1	120.1
N-H	N#CCC1CCC(=O)[N]1 + hydrogen atom, [H]	108.4
C-H	N#CCC1[CH]CC(=O)N1 + hydrogen atom, [H]	98.6
C-H	N#CCC1C[CH]C(=O)N1 + hydrogen atom, [H]	95.4
C-H	N#C[CH]C1CCC(=O)N1 + hydrogen atom, [H]	93.8
C-H	N#CC[C]1CCC(=O)N1 + hydrogen atom, [H]	93.0
C-C	[CH2]C#N + O=C1CC[CH]N1	76.8